**Calculated bond strengths (gas phase, 298.15 K, some bonds left out, from a machine-learned potential, ±0.02 eV)**

**O=P(O)(O)OC=CC1CC1**

| bond | radicals formed | bond dissociation enthalpy (eV) |
| --- | --- | --- |
| O-P | O=[P](O)OC=CC1CC1 + [OH] (hydroxyl radical) | 5.333 |
| O-P | O=[P](O)O + [O]C=CC1CC1 | 3.643 |
| C-O | [O]P(=O)(O)O + [CH]=CC1CC1 | 4.555 |
| C-C | [CH]=COP(=O)(O)O + [CH]1CC1 | 4.960 |
| O-H | [O]P(=O)(O)OC=CC1CC1 + [H] (hydrogen atom) | 4.480 |
| C-H | O=P(O)(O)O[C]=CC1CC1 + [H] (hydrogen atom) | 4.885 |
| C-H | O=P(O)(O)OC=[C]C1CC1 + [H] (hydrogen atom) | 4.801 |
| C-H | O=P(O)(O)OC=C[C]1CC1 + [H] (hydrogen atom) | 4.177 |
| C-H | O=P(O)(O)OC=CC1[CH]C1 + [H] (hydrogen atom) | 4.743 |

**O=P(O)(O)OC=CCCO**

| bond | radicals formed | bond dissociation enthalpy (eV) |
| --- | --- | --- |
| O-P | O=[P](O)OC=CCCO + [OH] (hydroxyl radical) | 5.414 |
| O-P | O=[P](O)O + [O]C=CCCO | 3.906 |
| C-O | [O]P(=O)(O)O + [CH]=CCCO | 4.727 |
| C-C | [CH]=COP(=O)(O)O + [CH2]CO | 4.750 |
| C-C | [CH2]C=COP(=O)(O)O + [CH2]O | 3.356 |
| C-O | [CH2]CC=COP(=O)(O)O + [OH] (hydroxyl radical) | 4.319 |
| O-H | [O]P(=O)(O)OC=CCCO + [H] (hydrogen atom) | 5.013 |
| C-H | O=P(O)(O)O[C]=CCCO + [H] (hydrogen atom) | 4.823 |
| C-H | O=P(O)(O)OC=[C]CCO + [H] (hydrogen atom) | 4.845 |
| C-H | O=P(O)(O)OC=C[CH]CO + [H] (hydrogen atom) | 3.725 |
| C-H | O=P(O)(O)OC=CC[CH]O + [H] (hydrogen atom) | 4.193 |
| O-H | [O]CCC=COP(=O)(O)O + [H] (hydrogen atom) | 4.616 |

**O=P(O)(O)OC=CCl**

| bond | radicals formed | bond dissociation enthalpy (eV) |
| --- | --- | --- |
| O-P | O=[P](O)OC=CCl + [OH] (hydroxyl radical) | 5.344 |
| O-P | O=[P](O)O + [O]C=CCl | 3.647 |
| C-O | [O]P(=O)(O)O + [CH]=CCl | 4.479 |
| C-Cl | [CH]=COP(=O)(O)O + [Cl] (chlorine atom) | 4.163 |
| O-H | [O]P(=O)(O)OC=CCl + [H] (hydrogen atom) | 5.034 |
| C-H | O=P(O)(O)O[C]=CCl + [H] (hydrogen atom) | 4.878 |
| C-H | O=P(O)(O)OC=[C]Cl + [H] (hydrogen atom) | 4.849 |

**O=P(O)(O)OC=CO**

| bond | radicals formed | bond dissociation enthalpy (eV) |
| --- | --- | --- |
| O-P | O=[P](O)OC=CO + [OH] (hydroxyl radical) | 5.371 |
| O-P | O=[P](O)O + [O]C=CO | 3.478 |
| C-O | [O]P(=O)(O)O + [CH]=CO | 4.682 |
| C-O | [CH]=COP(=O)(O)O + [OH] (hydroxyl radical) | 4.977 |
| C-H | O=P(O)(O)O[C]=CO + [H] (hydrogen atom) | 4.987 |
| C-H | O=P(O)(O)OC=[C]O + [H] (hydrogen atom) | 4.805 |
| O-H | [O]C=COP(=O)(O)O + [H] (hydrogen atom) | 3.517 |

**O=P(O)(O)OC=C[SiH3]**

| bond | radicals formed | bond dissociation enthalpy (eV) |
| --- | --- | --- |
| O-P | O=[P](O)OC=C[SiH3] + [OH] (hydroxyl radical) | 5.344 |
| O-P | O=[P](O)O + [O]C=C[SiH3] | 3.871 |
| C-O | [O]P(=O)(O)O + [CH]=C[SiH3] | 4.485 |
| C-Si | [CH]=COP(=O)(O)O + [SiH3] | 4.429 |
| O-H | [O]P(=O)(O)OC=C[SiH3] + [H] (hydrogen atom) | 4.991 |
| C-H | O=P(O)(O)O[C]=C[SiH3] + [H] (hydrogen atom) | 4.776 |
| C-H | O=P(O)(O)OC=[C][SiH3] + [H] (hydrogen atom) | 4.659 |
| Si-H | O=P(O)(O)OC=C[SiH2] + [H] (hydrogen atom) | 3.925 |

**O=P(O)(O)OC=Cc1ccc(F)cc1**

| bond | radicals formed | bond dissociation enthalpy (eV) |
| --- | --- | --- |
| O-P | O=[P](O)OC=Cc1ccc(F)cc1 + [OH] (hydroxyl radical) | 5.338 |
| O-P | O=[P](O)O + [O]C=Cc1ccc(F)cc1 | 3.492 |
| C-O | [O]P(=O)(O)O + [CH]=Cc1ccc(F)cc1 | 4.521 |
| C-C | [CH]=COP(=O)(O)O + Fc1cc[c]cc1 | 5.209 |
| C-F | O=P(O)(O)OC=Cc1cc[c]cc1 + [F] (fluorine atom) | 5.499 |
| O-H | [O]P(=O)(O)OC=Cc1ccc(F)cc1 + [H] (hydrogen atom) | 4.375 |
| C-H | O=P(O)(O)O[C]=Cc1ccc(F)cc1 + [H] (hydrogen atom) | 4.853 |
| C-H | O=P(O)(O)OC=[C]c1ccc(F)cc1 + [H] (hydrogen atom) | 4.644 |
| C-H | O=P(O)(O)OC=Cc1[c]cc(F)cc1 + [H] (hydrogen atom) | 4.906 |
| C-H | O=P(O)(O)OC=Cc1c[c]c(F)cc1 + [H] (hydrogen atom) | 4.998 |